A distorted molecule, calculated positions (Å) and forces (kcal/mol/Å, ±0.2). Atoms in the order of the SMILES, hydrogens last

**CC(C)[C@@H](CC(F)(F)F)C(=O)O**

Energy above the relaxed shape: 18.9 kcal/mol

atom  x (Å)   y (Å)   z (Å)   Fx (kcal/mol/Å)  Fy (kcal/mol/Å)  Fz (kcal/mol/Å)
C1    2.000   -0.129  1.045   0.1              -1.1             0.4
C2    0.504   0.127   1.172   0.0              -1.2             -1.6
C3    -0.204  -1.060  1.817   -0.2             0.5              0.0
C4    -0.105  0.507   -0.199  3.4              -21.1            -5.3
C5    -0.204  -0.675  -1.157  2.9              -1.0             0.3
C6    -0.201  -0.239  -2.596  1.0              -1.0             1.7
F7    -1.158  0.658   -2.858  -0.8             0.7              -0.4
F8    0.967   0.330   -2.936  0.0              0.2              -0.3
F9    -0.386  -1.275  -3.420  -0.3             -0.1             -0.7
C10   -1.471  1.109   0.037   44.9             -45.0            -16.6
O11   -2.517  0.517   -0.005  -7.6             18.9             5.8
O12   -1.203  2.352   0.334   -147.3           72.7             34.1
H13   2.430   -0.336  2.025   0.2              0.0              0.1
H14   2.516   0.733   0.624   0.1              0.3              -0.3
H15   2.208   -0.992  0.411   -0.1             0.5              0.2
H16   0.371   1.000   1.815   0.2              0.0              0.2
H17   -1.280  -0.905  1.885   0.5              -0.1             -0.1
H18   0.182   -1.221  2.822   0.1              -0.2             0.3
H19   -0.030  -1.975  1.248   -0.1             -0.2             -0.1
H20   0.526   1.286   -0.627  -0.2             -1.3             -0.4
H21   -1.122  -1.231  -0.978  -0.1             0.0              0.0
H22   0.642   -1.348  -1.040  0.2              -1.1             -0.7
H23   -2.285  2.708   0.548   103.0            -20.4            -16.7

Bond to hydrogen, length, relaxed length, force on H away from its neighbour:
C1–H13 1.090 1.090 0.2
C1–H14 1.089 1.089 0.4
C1–H15 1.091 1.091 -0.5
C2–H16 1.092 1.092 0.1
C3–H17 1.089 1.089 -0.5
C3–H18 1.089 1.089 0.3
C3–H19 1.091 1.091 0.2
C4–H20 1.090 1.090 -0.9
C5–H21 1.088 1.088 0.1
C5–H22 1.087 1.087 0.8
O12–H23 1.159 0.966 -105.5